**Reaction enthalpies from bond strengths (calculated, gas phase, 298.15 K, bond dissociation enthalpies in kcal/mol, from a machine-learned potential, ±0.5 kcal/mol)**

O=C(NCCl)NCC(F)(F)F + Cl -> O=C(NCCl)NC(Cl)C(F)(F)F + [H][H]
Broken: C-H in O=C(NCCl)NCC(F)(F)F 95.8, Cl-H in Cl 103.0
Formed: C-Cl in O=C(NCCl)NC(Cl)C(F)(F)F 76.7, H-H in [H][H] 104.1
ΔH = 198.8 - 180.8 = 18.0 kcal/mol